# Conformers, computed (isolated molecules, atoms numbered as in the SMILES, hydrogens last, ±0.1 kcal/mol)

## CC[C@@]1(OC(F)(F)F)C[C@@H]2CCC[C@H](C(F)(F)NN)[C@@H]2C[C@@H]1Cl

| conformer | shape | energy above the lowest (kcal/mol) |
| --- | --- | --- |
| 1 | C1-C2-C3-O4 168°; C2-C3-O4-C5 43°; C3-O4-C5-F6 45°; C13-C14-C15-F16 -52°; C14-C15-N18-N19 66°; C2 on C3 equatorial; O4 on C3 axial; C11 on C10 axial; C14 on C20 equatorial; Cl23 on C22 equatorial; C9 on C10 equatorial; C15 on C14 equatorial; C21 on C20 axial | 0.00 |
| 2 | C1-C2-C3-O4 166°; C2-C3-O4-C5 42°; C3-O4-C5-F6 45°; C13-C14-C15-F16 166°; C14-C15-N18-N19 64°; C2 on C3 equatorial; O4 on C3 axial; C11 on C10 axial; C14 on C20 equatorial; Cl23 on C22 equatorial; C9 on C10 equatorial; C15 on C14 equatorial; C21 on C20 axial | 2.27 |
| 3 | C1-C2-C3-O4 -51°; C2-C3-O4-C5 -64°; C3-O4-C5-F6 160°; C13-C14-C15-F16 -51°; C14-C15-N18-N19 176°; C2 on C3 equatorial; O4 on C3 axial; C11 on C10 axial; C14 on C20 equatorial; Cl23 on C22 equatorial; C9 on C10 equatorial; C15 on C14 equatorial; C21 on C20 axial | 2.78 |
| 4 | C1-C2-C3-O4 62°; C2-C3-O4-C5 47°; C3-O4-C5-F6 -76°; C13-C14-C15-F16 -52°; C14-C15-N18-N19 66°; C2 on C3 equatorial; O4 on C3 axial; C11 on C10 axial; C14 on C20 equatorial; Cl23 on C22 equatorial; C9 on C10 equatorial; C15 on C14 equatorial; C21 on C20 axial | 3.66 |
| 5 | C1-C2-C3-O4 -177°; C2-C3-O4-C5 -70°; C3-O4-C5-F6 165°; C13-C14-C15-F16 63°; C14-C15-N18-N19 -53°; C2 on C3 equatorial; O4 on C3 axial; C11 on C10 axial; C14 on C20 equatorial; Cl23 on C22 equatorial; C9 on C10 equatorial; C15 on C14 equatorial; C21 on C20 axial | 7.79 |

## CC[C@@]1(OC(F)(F)F)CC[C@@H](OC)[C@@H]2C[C@@H]([N+](=O)[O-])O[C@@]21C(C)C

| conformer | shape | energy above the lowest (kcal/mol) |
| --- | --- | --- |
| 1 | C1-C2-C3-O4 56°; C2-C3-O4-C5 57°; C3-O4-C5-F6 -70°; C10-C11-O12-C13 -159°; C15-C16-N17-O18 58°; C2 on C3 equatorial; O4 on C3 axial; O12 on C11 axial; C15 on C14 axial; O20 on C21 equatorial; C22 on C21 axial | 0.00 |
| 2 | C1-C2-C3-O4 45°; C2-C3-O4-C5 64°; C3-O4-C5-F6 -165°; C10-C11-O12-C13 -80°; C15-C16-N17-O18 88°; C2 on C3 equatorial; O4 on C3 axial; O12 on C11 axial; C15 on C14 axial; O20 on C21 equatorial; C22 on C21 axial | 2.44 |
| 3 | C1-C2-C3-O4 -159°; C2-C3-O4-C5 -13°; C3-O4-C5-F6 -47°; C10-C11-O12-C13 -75°; C15-C16-N17-O18 94°; C2 on C3 equatorial; O4 on C3 axial; O12 on C11 axial; C15 on C14 axial; O20 on C21 equatorial; C22 on C21 axial | 2.89 |
| 4 | C1-C2-C3-O4 -52°; C2-C3-O4-C5 -37°; C3-O4-C5-F6 119°; C10-C11-O12-C13 -76°; C15-C16-N17-O18 -176°; C2 on C3 equatorial; O4 on C3 axial; O12 on C11 axial; C15 on C14 axial; O20 on C21 equatorial; C22 on C21 axial | 3.31 |
| 5 | C1-C2-C3-O4 -82°; C2-C3-O4-C5 47°; C3-O4-C5-F6 171°; C10-C11-O12-C13 -161°; C15-C16-N17-O18 86°; C2 on C3 equatorial; O4 on C3 axial; O12 on C11 axial; C15 on C14 axial; O20 on C21 equatorial; C22 on C21 axial | 3.45 |

## CC[C@@]1(OC(F)(F)F)CC[C@@H](OC)[C@H]2C[C@@H]([N+](=O)[O-])O[C@@]21C(C)C

| conformer | shape | energy above the lowest (kcal/mol) |
| --- | --- | --- |
| 1 | C1-C2-C3-O4 -44°; C2-C3-O4-C5 -60°; C3-O4-C5-F6 -100°; C10-C11-O12-C13 -78°; C15-C16-N17-O18 -60°; C2 on C3 equatorial; O4 on C3 axial; O12 on C11 axial; C15 on C14 equatorial; O20 on C21 equatorial; C22 on C21 axial | 0.00 |
| 2 | C1-C2-C3-O4 46°; C2-C3-O4-C5 70°; C3-O4-C5-F6 77°; C10-C11-O12-C13 -141°; C15-C16-N17-O18 108°; C2 on C3 equatorial; O4 on C3 axial; O12 on C11 axial; C15 on C14 equatorial; O20 on C21 equatorial; C22 on C21 axial | 1.24 |
| 3 | C1-C2-C3-O4 -45°; C2-C3-O4-C5 -58°; C3-O4-C5-F6 -100°; C10-C11-O12-C13 -152°; C15-C16-N17-O18 72°; C2 on C3 equatorial; O4 on C3 axial; O12 on C11 axial; C15 on C14 equatorial; O20 on C21 equatorial; C22 on C21 axial | 1.36 |